**Conformers of COc1ccc(-c2c[nH]c3ccccc23)cc1 (calculated, gas phase, atoms numbered as in the SMILES, hydrogens last, ±0.004 eV)**

conformer: shape | energy above the lowest (eV)
1: C1-O2-C3-C4 -180°; C5-C6-C7-C8 39° | 0.000
2: C1-O2-C3-C4 0°; C5-C6-C7-C8 40° | 0.002